**Proton affinities (computed, gas phase, 298.15 K, ±0.5 kcal/mol)**

CC(F)(F)c1cscn1:

ion formed	atom	proton affinity (kcal/mol)
CC(F)(F)c1csc[nH+]1	N	212.4

CC(F)Oc1csnn1:

ion formed	atom	proton affinity (kcal/mol)
CC(F)Oc1csn[nH+]1	N	209.3
CC(F)Oc1cs[nH+]n1	N	203.0
CC(F)[OH+]c1csnn1	O	171.9

CC(N)c1cnon1:

ion formed	atom	proton affinity (kcal/mol)
CC([NH3+])c1cnon1	N	211.6
CC(N)c1cno[nH+]1	N	199.6
CC(N)c1c[nH+]on1	N	194.2

CC(O)C1(F)CC1S:

ion formed	atom	proton affinity (kcal/mol)
CC([OH2+])C1(F)CC1S	O	193.3
CC(O)C1(F)CC1[SH2+]	S	190.3

CC(O)C1CCNC1:

ion formed	atom	proton affinity (kcal/mol)
CC(O)C1CC[NH2+]C1	N	235.3

CC(O)c1nc(F)ns1:

ion formed	atom	proton affinity (kcal/mol)
CC(O)c1[nH+]c(F)ns1	N	204.4
CC(O)c1nc(F)[nH+]s1	N	203.0
CC([OH2+])c1nc(F)ns1	O	186.2